## Proton affinities, computed (isolated molecules, 298.15 K, ±1.9 kJ/mol)

### CNC(=O)CC=O

| ion formed | atom | proton affinity (kJ/mol) |
| --- | --- | --- |
| CNC(=[OH+])CC=O | O | 895 |

### CSCNC(=O)CCN

| ion formed | atom | proton affinity (kJ/mol) |
| --- | --- | --- |
| CSCNC(=O)CC[NH3+] | N | 958 |
| CSCNC(=[OH+])CCN | O | 952 |
| C[SH+]CNC(=O)CCN | S | 879 |

### CC(=O)c1nc(F)co1

| ion formed | atom | proton affinity (kJ/mol) |
| --- | --- | --- |
| CC(=O)c1[nH+]c(F)co1 | N | 836 |

### CC1NCCCCN1

| ion formed | atom | proton affinity (kJ/mol) |
| --- | --- | --- |
| CC1NCCCC[NH2+]1 | N | 978 |

### CC(C)c1ccc(S)s1

| ion formed | atom | proton affinity (kJ/mol) |
| --- | --- | --- |
| CC(C)c1ccc([SH2+])s1 | S | 795 |

### NC(=O)CSCC(=O)O

| ion formed | atom | proton affinity (kJ/mol) |
| --- | --- | --- |
| NC(=[OH+])CSCC(=O)O | O | 917 |
| NC(=O)C[SH+]CC(=O)O | S | 825 |

### CC(=O)C1(NN)CC1

| ion formed | atom | proton affinity (kJ/mol) |
| --- | --- | --- |
| CC(=O)C1(N[NH3+])CC1 | N | 923 |
| CC(=O)C1([NH2+]N)CC1 | N | 910 |

### CC(C)C1COO1

| ion formed | atom | proton affinity (kJ/mol) |
| --- | --- | --- |
| CC(C)C1CO[OH+]1 | O | 774 |
| CC(C)C1C[OH+]O1 | O | 760 |

### CCNCSC

| ion formed | atom | proton affinity (kJ/mol) |
| --- | --- | --- |
| CC[NH2+]CSC | N | 935 |

### O=C(Cl)C1CO1

| ion formed | atom | proton affinity (kJ/mol) |
| --- | --- | --- |
| [OH+]=C(Cl)C1CO1 | O | 753 |
| O=C(Cl)C1C[OH+]1 | O | 747 |